# Bond lengths and angles, calculated (isolated molecules, atoms numbered as in the SMILES, hydrogens last)

## O=C(N[C@@H]1CC[C@H]2CCCC[C@@H]2N1)[C@H]1CSCc2ccccc21

bond     length (Å)
O1=C2    1.221
C2-N3    1.359
N3-C4    1.448
C4-C5    1.517
C5-C6    1.523
C6-C7    1.523
C7-C8    1.524
C8-C9    1.525
C9-C10   1.526
C10-C11  1.525
C11-C12  1.520
C12-N13  1.462
C2-C14   1.521
C14-C15  1.535
C15-S16  1.820
S16-C17  1.822
C17-C18  1.495
C18:C19  1.391
C19:C20  1.391
C20:C21  1.389
C21:C22  1.392
C22:C23  1.393
N13-C4   1.459
C23-C14  1.513
C12-C7   1.525
C23:C18  1.402

angle      value (degrees)
O1-C2-N3   122.2
O1-C2-C14  121.5
N3-C2-C14  116.4
C2-N3-C4   120.4
N3-C4-C5   109.6
N3-C4-N13  109.9
C5-C4-N13  109.7
C4-C5-C6   110.5
C5-C6-C7   111.0
C6-C7-C8   112.3
C6-C7-C12  109.7
C8-C7-C12  110.3
C7-C8-C9   111.6
C8-C9-C10  111.0

## O=C(N[C@@H]1CC[C@H]2CCCCC[C@@H]2C1)c1csc2c1CCN2

bond     length (Å)
O1=C2    1.223
C2-N3    1.359
N3-C4    1.452
C4-C5    1.521
C5-C6    1.525
C6-C7    1.528
C7-C8    1.531
C8-C9    1.528
C9-C10   1.526
C10-C11  1.529
C11-C12  1.531
C12-C13  1.537
C13-C14  1.528
C2-C15   1.486
C15:C16  1.374
C16:S17  1.727
S17:C18  1.713
C18:C19  1.360
C19-C20  1.502
C20-C21  1.545
C21-N22  1.489
C14-C4   1.526
C19:C15  1.421
C13-C7   1.532
N22-C18  1.400

angle      value (degrees)
O1-C2-N3   122.8
O1-C2-C15  121.2
N3-C2-C15  116.0
C2-N3-C4   121.5
N3-C4-C5   109.8
N3-C4-C14  111.8
C5-C4-C14  111.4
C4-C5-C6   111.3
C5-C6-C7   111.5
C6-C7-C8   112.4
C6-C7-C13  109.1
C8-C7-C13  113.6
C7-C8-C9   112.8
C8-C9-C10  115.7